Geometry and vibrations, calculated (gas phase, Å, at the energy minimum)

C1CS[C@@H]2OCSC[C@@H]2C1, C7H12OS2

22
C1CS[C@@H]2OCSC[C@@H]2C1
C 0.3625 2.2031 -0.1040
C -0.1095 1.8854 -1.5128
S 0.7267 0.4382 -2.2045
C 0.3344 -0.7372 -0.9071
O -1.0505 -1.0515 -0.9755
C -1.3776 -2.1671 -0.1832
S -1.2429 -1.8492 1.5898
C 0.4937 -1.3461 1.5184
C 0.7433 -0.2445 0.4847
C 0.0610 1.0664 0.8658
H -0.1371 3.1115 0.2397
H 1.4356 2.4066 -0.1225
H 0.1148 2.6989 -2.2013
H -1.1847 1.7075 -1.5338
H 0.9165 -1.6344 -1.1555
H -0.7303 -3.0114 -0.4428
H -2.4130 -2.4212 -0.3908
H 0.7600 -1.0012 2.5169
H 1.1028 -2.2234 1.2897
H 1.8245 -0.0797 0.4427
H -1.0168 0.9046 0.9156
H 0.3864 1.3446 1.8708

Frequencies (harmonic, cm-1): 116, 123, 168, 275, 290, 311, 326, 331, 377, 430, 498, 547, 649, 686, 718, 738, 798, 822, 869, 885, 911, 941, 972, 1004, 1037, 1067, 1073, 1096, 1110, 1146, 1191, 1228, 1260, 1273, 1283, 1296, 1328, 1329, 1343, 1353, 1375, 1388, 1410, 1469, 1473, 1480, 1487, 1498, 2987, 3004, 3026, 3028, 3038, 3039, 3056, 3074, 3093, 3103, 3115, 3137
Zero-point energy: 487.3 kJ/mol
Entropy at 298.15 K (vibrations below 60 cm^-1 counted as 60): 391.5 J/(mol K)
Rotational constants (GHz): 1.839, 0.780, 0.655

O=C(O)Cc1ncccc1C(F)F, C8H7F2NO2

20
O=C(O)Cc1ncccc1C(F)F
O -0.6137 2.3061 0.8003
C 0.2842 1.8634 1.4688
O 0.8732 2.5636 2.4535
C 0.8660 0.4766 1.3600
C 0.6314 -0.1544 0.0147
N 1.6998 -0.1761 -0.7845
C 1.5705 -0.7163 -1.9992
C 0.3852 -1.2557 -2.4723
C -0.7264 -1.2306 -1.6422
C -0.6081 -0.6757 -0.3764
C -1.7914 -0.6311 0.5480
F -1.5504 -1.3959 1.6556
F -2.8868 -1.1555 -0.0539
H 0.4242 3.4180 2.4878
H 0.4232 -0.1142 2.1633
H 1.9363 0.5303 1.5384
H 2.4604 -0.7115 -2.6144
H 0.3331 -1.6818 -3.4629
H -1.6739 -1.6330 -1.9664
H -2.0369 0.3739 0.8819

Frequencies (harmonic, cm-1): 30, 46, 72, 95, 134, 198, 246, 311, 335, 376, 433, 481, 517, 539, 566, 606, 647, 666, 700, 759, 808, 874, 888, 912, 952, 980, 1008, 1076, 1091, 1094, 1145, 1170, 1196, 1217, 1259, 1286, 1313, 1327, 1395, 1412, 1416, 1464, 1489, 1495, 1627, 1644, 1810, 3074, 3133, 3143, 3182, 3209, 3224, 3766
Zero-point energy: 381.8 kJ/mol
Entropy at 298.15 K (vibrations below 60 cm^-1 counted as 60): 445.0 J/(mol K)
Rotational constants (GHz): 0.990, 0.705, 0.482

CS(=O)(=O)c1cnnnc1, C4H5N3O2S

15
CS(=O)(=O)c1cnnnc1
C 1.8232 0.7413 -0.9210
S 1.2966 -0.5500 0.1582
O 1.8593 -0.3154 1.4512
O 1.4666 -1.7974 -0.5191
C -0.4474 -0.2739 0.2971
C -1.3499 -0.8730 -0.5593
N -2.6638 -0.6616 -0.4394
N -3.1151 0.1306 0.5190
N -2.3041 0.7041 1.3927
C -0.9854 0.5105 1.2980
H 1.3143 0.6385 -1.8752
H 1.6187 1.7023 -0.4578
H 2.8950 0.5984 -1.0446
H -1.0371 -1.5424 -1.3483
H -0.3709 0.9879 2.0484

Frequencies (harmonic, cm-1): 37, 105, 161, 214, 225, 298, 314, 354, 410, 417, 532, 553, 667, 749, 778, 796, 931, 951, 977, 979, 993, 1038, 1088, 1165, 1178, 1210, 1356, 1372, 1378, 1396, 1459, 1460, 1569, 1590, 3060, 3165, 3178, 3207, 3208
Zero-point energy: 266.3 kJ/mol
Entropy at 298.15 K (vibrations below 60 cm^-1 counted as 60): 392.9 J/(mol K)
Rotational constants (GHz): 2.686, 0.833, 0.742

C1CC[C@@H]2[C@@H](C1)CC[C@H]1CCN[C@@H]12, C12H21N

34
C1CC[C@@H]2[C@@H](C1)CC[C@H]1CCN[C@@H]12
C 2.7978 1.3792 -0.8886
C 1.7140 1.6245 -1.9363
C 0.5286 0.6717 -1.7797
C -0.0192 0.7648 -0.3587
C 1.0908 0.3805 0.6345
C 2.2310 1.3833 0.5298
C 0.5168 0.2037 2.0359
C -0.4309 -1.0171 2.0989
C -0.9981 -1.3312 0.7164
C -2.3378 -2.0612 0.6326
C -2.9828 -1.5074 -0.6709
N -2.0881 -0.4641 -1.2115
C -1.2864 -0.0491 -0.0609
H 3.5882 2.1249 -0.9876
H 3.2591 0.4044 -1.0744
H 2.1373 1.5383 -2.9382
H 1.3469 2.6502 -1.8363
H 0.8548 -0.3543 -1.9861
H -0.2471 0.9206 -2.5051
H -0.2545 1.8210 -0.1825
H 1.4972 -0.5891 0.3188
H 1.8602 2.3820 0.7832
H 3.0156 1.1412 1.2502
H 1.3245 0.0949 2.7617
H -0.0245 1.1146 2.3078
H 0.1024 -1.8848 2.4899
H -1.2504 -0.8151 2.7922
H -0.2575 -1.8962 0.1400
H -2.9545 -1.8079 1.4963
H -2.2297 -3.1444 0.6132
H -3.9523 -1.0617 -0.4512
H -3.1414 -2.2787 -1.4220
H -1.4647 -0.8976 -1.8828
H -1.9455 0.5600 0.5712

Frequencies (harmonic, cm-1): 62, 99, 115, 159, 207, 220, 290, 315, 352, 363, 399, 410, 466, 488, 531, 612, 674, 708, 762, 792, 808, 838, 854, 873, 880, 926, 929, 947, 959, 971, 993, 1025, 1043, 1057, 1079, 1090, 1103, 1110, 1118, 1138, 1144, 1160, 1174, 1215, 1218, 1230, 1259, 1264, 1278, 1285, 1292, 1311, 1323, 1329, 1342, 1347, 1352, 1362, 1366, 1378, 1382, 1384, 1391, 1396, 1401, 1412, 1474, 1488, 1491, 1492, 1498, 1500, 1509, 1511, 1520, 2972, 2982, 2996, 3005, 3011, 3015, 3017, 3021, 3023, 3035, 3045, 3059, 3062, 3066, 3072, 3076, 3081, 3084, 3093, 3114, 3502
Zero-point energy: 834.9 kJ/mol
Entropy at 298.15 K (vibrations below 60 cm^-1 counted as 60): 433.7 J/(mol K)
Rotational constants (GHz): 1.441, 0.610, 0.461

CN(C)c1ncc(CN)cn1, C7H12N4

23
CN(C)c1ncc(CN)cn1
C -2.2647 1.2589 1.9509
N -1.7334 1.4201 0.6130
C -2.6605 1.8907 -0.3951
C -0.6531 0.6828 0.2277
N 0.0377 0.0513 1.1991
C 1.1184 -0.6111 0.8120
C 1.5472 -0.6798 -0.5125
C 2.7759 -1.4380 -0.9160
N 2.6936 -2.8257 -0.4572
C 0.7374 -0.0169 -1.4206
N -0.3586 0.6586 -1.0823
H -2.8742 2.1288 2.1853
H -2.8863 0.3619 2.0367
H -1.4533 1.1812 2.6642
H -3.3281 1.0937 -0.7380
H -2.1157 2.2699 -1.2516
H -3.2613 2.6877 0.0372
H 1.6707 -1.1280 1.5879
H 2.9079 -1.3342 -1.9993
H 3.6560 -0.9948 -0.4468
H 3.5401 -3.3257 -0.6940
H 1.9287 -3.2986 -0.9211
H 0.9756 -0.0328 -2.4794

Frequencies (harmonic, cm-1): 42, 71, 72, 110, 122, 163, 205, 225, 278, 341, 365, 417, 451, 513, 528, 583, 666, 716, 817, 830, 850, 966, 996, 1002, 1004, 1044, 1072, 1087, 1132, 1173, 1177, 1221, 1233, 1256, 1274, 1310, 1344, 1412, 1432, 1441, 1446, 1455, 1492, 1496, 1511, 1517, 1520, 1577, 1592, 1653, 1664, 2988, 3005, 3008, 3059, 3102, 3104, 3144, 3169, 3171, 3175, 3499, 3590
Zero-point energy: 513.6 kJ/mol
Entropy at 298.15 K (vibrations below 60 cm^-1 counted as 60): 444.5 J/(mol K)
Rotational constants (GHz): 3.115, 0.595, 0.521